**Calculated geometry (isolated molecules, Å, at the energy minimum)**

27
C9H14O3S
C -0.430 -2.141 1.473
H -1.126 -1.514 2.031
H 0.250 1.252 2.350
C -0.690 0.558 0.540
H 1.317 -1.634 -2.314
C -1.720 2.154 1.874
H 2.043 0.685 0.616
H 2.480 1.892 -1.454
C 1.650 0.282 -0.318
H -3.583 2.535 0.768
C -2.642 2.022 0.874
C -0.594 1.311 1.678
O 1.124 0.971 -2.618
H -1.838 2.823 2.712
C 0.493 -2.050 -1.735
H -0.964 -2.630 0.659
H -0.191 -2.567 -2.401
H -0.005 -2.891 2.133
O 0.669 -1.381 0.987
H 0.280 0.522 -2.517
C 0.335 -0.419 0.019
C 1.512 1.411 -1.327
H 0.879 -2.746 -0.992
O -0.270 -1.018 -1.116
H 2.361 -0.463 -0.675
H 0.813 2.163 -0.950
S -2.155 0.873 -0.295
SMILES: COC(CCO)(OC)c1cccs1

40
C11H21N3O2S3
H 4.697 -1.498 -0.699
H -3.706 0.778 1.557
H 4.511 0.966 -0.472
H 2.573 2.485 -1.565
H 3.435 0.365 -1.721
H -0.312 -0.243 -1.591
H -4.583 -0.999 -1.289
C 3.609 0.372 -0.643
C 2.441 1.063 0.061
N -2.607 -0.703 -0.623
N -0.010 -1.917 0.372
H -0.353 -2.171 -0.544
C -3.922 -1.365 -0.506
H 2.687 1.138 1.126
C 2.280 2.485 -0.512
H -3.801 -2.438 -0.623
C 1.235 -1.166 0.428
H -5.395 -0.507 0.898
C 0.497 0.464 -1.415
H -1.627 0.585 0.736
C -2.234 -0.318 0.727
H 0.488 2.984 0.603
C -4.445 -1.037 0.915
S -1.218 -1.646 1.438
H 2.962 3.163 0.004
O -2.048 -2.808 1.430
H -4.562 -1.950 1.490
H 1.236 0.335 -2.203
O -0.600 -1.163 2.632
C 0.860 3.024 -0.421
S 2.443 -2.132 -0.521
H -2.689 0.145 -1.169
H 0.439 0.744 0.693
N -3.418 -0.189 1.542
H 4.062 -1.088 0.893
S -0.261 2.114 -1.532
H 1.555 -1.170 1.470
H 0.817 4.060 -0.752
C 3.851 -1.052 -0.178
C 1.117 0.288 -0.035
SMILES: O=S(=O)(N[C@H]1SCC[C@H]2CCSC[C@H]21)C1NCCN1

40
C11H21N3O2S3
H 3.469 -2.194 -2.897
H 0.981 3.290 1.819
H -1.373 0.150 -0.282
C -1.430 2.405 2.778
S -3.227 0.746 1.401
C -2.893 2.277 2.328
C -0.557 0.193 2.035
C 1.680 -2.607 -4.074
H -0.815 1.940 0.798
S -0.650 -1.589 -1.442
H -2.255 -0.346 3.288
C 0.964 2.201 1.921
C -2.007 -0.297 2.228
H -0.133 -1.743 -4.666
N -0.491 -0.351 -0.349
O -2.003 -1.541 -1.908
C 0.158 -0.591 0.937
H 2.163 -3.024 -2.012
H 1.453 1.868 -0.156
H 1.634 -3.677 -4.260
H 0.132 -1.656 1.169
C 2.392 -2.275 -2.774
H 0.002 -0.085 -3.107
S 1.938 -0.206 0.935
C -0.474 1.712 1.814
N 1.816 -0.963 -2.468
H 1.970 -0.668 -1.509
N 0.337 -2.065 -3.837
O -0.102 -2.773 -0.848
H -1.183 3.465 2.860
H -0.015 -0.026 2.960
H -3.567 2.332 3.180
H 2.177 -2.114 -4.913
H 2.865 1.946 0.899
H -3.151 3.084 1.643
C 1.836 1.596 0.830
H -1.307 1.978 3.776
H 1.376 1.957 2.904
H -2.138 -1.300 1.819
C 0.428 -1.049 -2.821
SMILES: O=S(=O)(N[C@H]1SCC[C@@H]2CCSC[C@H]21)C1NCCN1

36
C11H22N2O
H 1.866 0.483 2.957
C -0.934 -0.572 2.571
H -3.086 -0.523 -0.153
N -0.810 -0.770 -1.764
H -1.064 0.853 -0.519
H -0.984 -0.163 3.581
H 2.692 1.843 -0.006
H -2.100 0.560 -2.708
C 1.786 1.422 -0.452
H 0.947 1.993 -0.046
H -3.078 -0.732 2.313
C -2.161 -0.782 0.363
C 1.862 1.677 -1.951
C -1.951 -0.517 -2.639
H -2.400 0.799 1.801
H -1.722 -0.887 -3.636
H -0.631 -1.765 -1.707
H 0.045 1.113 1.725
N 1.557 -0.254 2.341
H 0.348 0.531 -2.425
C 0.301 -0.535 0.389
H 2.678 1.075 -2.372
C 0.225 0.030 1.802
C -2.224 -0.281 1.806
H -0.772 -1.649 2.663
H 2.106 2.724 -2.129
H 2.051 -0.665 -0.911
C 1.690 -0.066 -0.072
H -2.883 -0.977 -2.303
H 0.357 -1.629 0.496
O 0.655 1.432 -2.637
H 2.817 -1.455 1.152
H -2.089 -1.876 0.364
C 2.486 -0.415 1.198
H 3.372 0.208 1.314
C -0.953 -0.232 -0.409
SMILES: CN[C@H]1CCC[C@H]2NC[C@H](CCO)[C@@H]21

36
C11H22N2O
H 1.713 1.050 2.149
H -3.932 -0.700 0.441
H -2.768 -1.492 1.484
O 1.004 2.430 -1.287
H 0.455 1.406 3.334
H 2.706 1.878 -2.235
H -2.629 0.941 1.781
C -2.864 -0.852 0.602
H 1.686 -1.051 0.710
C 0.886 1.720 2.377
H 3.283 0.008 -0.968
C -0.679 0.368 1.065
C 1.852 1.399 -1.753
C 1.388 -1.811 -1.293
H -0.390 0.304 -1.038
H -2.694 -2.557 -0.730
C -2.245 -1.572 -0.598
H -0.819 2.354 1.494
C -0.115 -0.312 -0.172
C -0.754 -1.681 -0.383
C -2.192 0.491 0.886
H 0.655 2.194 -0.408
H -2.433 -0.998 -1.512
H 1.797 -1.483 -2.248
N -0.081 1.694 1.284
C 1.376 -0.646 -0.259
H -0.481 -0.269 1.940
H 2.598 1.096 0.213
H -0.575 -2.287 0.516
C 2.347 0.474 -0.648
H 2.015 -2.627 -0.932
N 0.001 -2.286 -1.478
H -0.357 -1.901 -2.344
H 1.338 0.814 -2.526
H 1.288 2.726 2.484
H -2.376 1.178 0.054
SMILES: CN[C@H]1CCC[C@H]2NC[C@@H](CCO)[C@@H]21

17
C4H7BrN2O3
C -0.371 -0.636 -0.425
O 0.914 0.894 -1.763
Br 1.497 -0.006 3.856
O 1.367 -0.056 1.082
C 1.900 0.738 2.108
H -2.296 -0.214 0.021
N -0.915 -0.067 -2.710
H 2.975 0.717 2.001
N -1.775 -1.000 -0.352
H -1.739 -0.613 -2.529
C 0.087 0.207 0.750
H 1.483 1.737 2.094
H -0.796 0.437 -3.569
O -0.611 1.004 1.313
H 0.239 -1.538 -0.470
H -1.904 -1.766 0.295
C -0.054 0.162 -1.701
SMILES: NC(=O)[C@H](N)C(=O)OCBr